Computed reaction enthalpies from bond strengths (gas phase, 298.15 K, bond dissociation enthalpies in kJ/mol, ±2 kJ/mol)

O=Cc1cscc1CO + chloromethane, CCl → CC(=O)c1cscc1CO + hydrogen chloride, Cl; broken C-H in O=Cc1cscc1CO 384.5, C-Cl in chloromethane, CCl 349.7; formed C-C in CC(=O)c1cscc1CO 361.7, H-Cl in hydrogen chloride, Cl 431.1; ΔH 734.2 - 792.8 = -58.6 kJ/mol